Isomers of C9H12ClF4N5O4 (computed, gas phase, 298.15 K, ±0.3 kcal/mol)

| isomer | relative enthalpy (kcal/mol) |
| --- | --- |
| NN[C@H](CNO)OC[C@H](Oc1ncnc(F)c1Cl)OC(F)(F)F | 0.0 |
| NN[C@H](CNO)OC[C@@H](Oc1ncnc(F)c1Cl)OC(F)(F)F | 0.9 |